## Electron affinities of radicals, computed (isolated molecules, 298.15 K, ±0.6 kcal/mol)

| radical | anion | electron affinity (kcal/mol) |
| --- | --- | --- |
| [NH]c1c[nH]c2cc(N)ccc12 | [NH-]c1c[nH]c2cc(N)ccc12 | 21.4 |
| [NH]c1ccc2c(N)c[nH]c2c1 | [NH-]c1ccc2c(N)c[nH]c2c1 | 32.4 |
| [NH]c1ccc2cc[nH]c2c1 | [NH-]c1ccc2cc[nH]c2c1 | 32.5 |
| [NH]c1ccc2c(C3CC3)c[nH]c2c1 | [NH-]c1ccc2c(C3CC3)c[nH]c2c1 | 32.9 |
| [NH]c1ccc2c(-c3ccccc3)c[nH]c2c1 | [NH-]c1ccc2c(-c3ccccc3)c[nH]c2c1 | 36.2 |
| [NH]c1ccc2c(S)c[nH]c2c1 | [NH-]c1ccc2c(S)c[nH]c2c1 | 37.3 |
| NC1=C[N]c2cc(N)ccc21 | Nc1ccc2c(N)c[n-]c2c1 | 38.5 |
| [NH]c1ccc2c(C(=O)O)c[nH]c2c1 | [NH-]c1ccc2c(C(=O)O)c[nH]c2c1 | 39.3 |
| [NH]c1ccc2c(C=O)c[nH]c2c1 | [NH-]c1ccc2c(C=O)c[nH]c2c1 | 40.9 |
| [NH]c1ccc2c(C(F)(F)F)c[nH]c2c1 | [NH-]c1ccc2c(C(F)(F)F)c[nH]c2c1 | 41.5 |
| Nc1ccc2c([S])c[nH]c2c1 | Nc1ccc2c([S-])c[nH]c2c1 | 42.3 |
| [NH]c1ccc2c([N+](=O)[O-])c[nH]c2c1 | [NH-]c1ccc2c([N+](=O)[O-])c[nH]c2c1 | 46.1 |
| Nc1ccc2c(c1)[N]C=C2C1CC1 | Nc1ccc2c(C3CC3)c[n-]c2c1 | 47.3 |
| Nc1ccc2c(c1)[N]C=C2 | Nc1ccc2cc[n-]c2c1 | 49.5 |
| Nc1ccc2c(c1)[N]C=C2S | Nc1ccc2c(S)c[n-]c2c1 | 53.2 |
| Nc1ccc2c(c1)[N]C=C2c1ccccc1 | Nc1ccc2c(-c3ccccc3)c[n-]c2c1 | 53.3 |
| Nc1ccc2c(c1)[N]C=C2C(F)(F)F | Nc1ccc2c(C(F)(F)F)c[n-]c2c1 | 63.9 |
| Nc1ccc2c(c1)[N]C=C2C(=O)O | Nc1ccc2c(C(=O)O)c[n-]c2c1 | 64.1 |
| Nc1ccc2c(c1)[N]C=C2C=O | Nc1ccc2c(C=O)c[n-]c2c1 | 66.0 |
| O=C(O)C1=C[N]c2cc(C3CC3)ccc21 | O=C(O)c1c[n-]c2cc(C3CC3)ccc12 | 70.2 |
| Nc1ccc2c(c1)[N]C=C2[N+](=O)[O-] | Nc1ccc2c([N+](=O)[O-])c[n-]c2c1 | 72.1 |
| O=C(O)C1=C[N]c2cc(-c3ccccc3)ccc21 | O=C(O)c1c[n-]c2cc(-c3ccccc3)ccc12 | 74.1 |
| O=C(O)C1=C[N]c2cc(F)ccc21 | O=C(O)c1c[n-]c2cc(F)ccc12 | 75.1 |
| Nc1ccc2c(C([O])=O)c[nH]c2c1 | Nc1ccc2c(C(=O)[O-])c[nH]c2c1 | 77.9 |
| [O]C(=O)c1c[nH]c2cc(C3CC3)ccc12 | O=C([O-])c1c[nH]c2cc(C3CC3)ccc12 | 79.2 |
| [O]C(=O)c1c[nH]c2cc(-c3ccccc3)ccc12 | O=C([O-])c1c[nH]c2cc(-c3ccccc3)ccc12 | 81.5 |
| [O]C(=O)c1c[nH]c2cc(F)ccc12 | O=C([O-])c1c[nH]c2cc(F)ccc12 | 82.8 |